Electron affinities of radicals, computed (isolated molecules, 298.15 K, machine-learned potential, ±0.4 kcal/mol)

{"radical": "FCC=C[S]", "anion": "FCC=C[S-]", "electron_affinity_kcal_per_mol": 56.9}